Geometry and vibrations of CSC1CCN(C(C)=O)CC1, C8H15NOS, calculated (gas phase, Å, at the energy minimum):

Frequencies (harmonic, cm-1): 18, 57, 93, 126, 164, 180, 187, 202, 282, 324, 339, 374, 436, 452, 472, 537, 595, 602, 727, 740, 782, 823, 887, 929, 970, 973, 978, 997, 1013, 1039, 1055, 1071, 1125, 1138, 1185, 1223, 1237, 1286, 1293, 1317, 1330, 1358, 1374, 1377, 1384, 1394, 1409, 1475, 1476, 1482, 1488, 1493, 1494, 1496, 1500, 1517, 1721, 3007, 3014, 3019, 3034, 3043, 3045, 3051, 3091, 3099, 3122, 3131, 3145, 3151, 3152, 3174
Zero-point energy: 141.9 kcal/mol
Entropy at 298.15 K (vibrations below 60 cm^-1 counted as 60): 453.8 J/(mol K)
Rotational constants (GHz): 2.227, 0.482, 0.438

26
CSC1CCN(C(C)=O)CC1
C -0.2604 1.2462 -0.3872
C -0.8815 0.6724 0.8814
H -0.3705 1.0944 1.7539
H 1.3207 -0.8691 1.5959
H -1.1000 -1.2429 1.8540
H 1.6368 1.1479 -1.4403
O 1.9345 -0.7412 -2.6325
H 1.9443 -3.1953 -2.4960
H -3.5936 3.1638 1.4417
N 1.2963 -0.6356 -0.4642
C 1.6054 -2.8281 -1.5341
H 1.7776 1.2228 0.3252
C -0.7209 -0.8450 0.9117
H -0.3147 2.3352 -0.3841
S -2.6443 1.0433 1.0567
C -2.5871 2.8378 1.1911
H -1.3073 -1.2861 0.1012
H 2.2635 -3.2027 -0.7514
C 0.7457 -1.2308 0.7373
H -0.8185 0.8870 -1.2545
H 0.6011 -3.2045 -1.3427
H -2.2918 3.3028 0.2542
C 1.1969 0.8128 -0.5069
H -1.9105 3.1419 1.9880
H 0.8555 -2.3092 0.7031
C 1.6230 -1.3176 -1.6014